Computed geometry (isolated molecules, Å, at the energy minimum)

27
C9H13NO4
C 1.24 2.22 -2.20
O -0.33 -0.79 -1.56
C -1.61 -2.63 -0.86
H -0.40 0.50 -3.19
H 0.43 2.87 2.75
H -0.25 0.71 0.32
C -0.59 -1.97 1.16
H 1.91 2.94 -1.76
O -0.79 -2.92 0.22
H -2.42 -3.33 -1.00
C -1.39 -1.62 -1.70
H 1.22 2.11 -3.28
H -1.56 0.83 -1.88
H -0.05 1.19 2.40
C 0.72 1.95 2.26
O -1.15 -0.91 1.17
C 0.43 1.45 -1.47
C 1.00 2.24 0.81
H -2.06 -1.46 -2.54
N 0.32 1.45 -0.07
C 0.42 -2.44 2.16
H 1.40 -2.42 1.69
H 0.21 -3.46 2.47
H 0.42 -1.77 3.01
H 1.65 1.61 2.73
C -0.54 0.52 -2.11
O 1.77 3.12 0.47
SMILES: C=C(CO/C=C\OC(C)=O)NC(C)=O

26
C8H15NOS
O 0.16 -0.05 -2.71
H -2.46 -0.54 -1.29
C 0.22 -1.43 1.90
H 2.35 -1.71 1.78
H 0.05 -1.12 2.94
C -0.81 0.62 0.71
C 1.50 0.60 -0.39
H 0.17 -2.51 1.88
H 1.97 0.74 -1.36
C 1.61 -0.96 1.47
H -0.38 1.15 1.56
H 1.86 -0.03 1.99
N 1.71 -0.78 0.03
C 0.02 0.94 -0.54
S -0.15 2.75 -0.80
H 1.93 1.31 0.32
H -2.31 -0.02 -2.98
H -1.86 -1.08 1.51
H -2.53 1.18 -1.68
C -2.07 0.23 -1.95
H -0.91 -1.44 0.08
C -0.90 -0.88 1.02
H 0.62 2.81 -1.89
C -0.57 0.31 -1.82
H 2.61 -1.09 -0.31
H -1.81 1.03 0.57
SMILES: CC(=O)[C@@]1(S)CCCCNC1